## Conformers, calculated (isolated molecules, atoms numbered as in the SMILES, hydrogens last, machine-learned potential, ±0.1 kcal/mol)

### C=C[C@@H]1C[C@@H](N)[C@]2(C)OCC[C@@H]12

conformer: shape | energy above the lowest (kcal/mol)
1: C1-C2-C3-C4 -123°; C4-C5-N6-H20 62° | 0.00
2: C1-C2-C3-C4 121°; C4-C5-N6-H20 62° | 0.57
3: C1-C2-C3-C4 -9°; C4-C5-N6-H20 62° | 1.33
4: C1-C2-C3-C4 120°; C4-C5-N6-H20 -72° | 2.11
5: C1-C2-C3-C4 -9°; C4-C5-N6-H20 46° | 2.86

### c1ccc(CCCc2ccncc2)cc1

1: C3-C4-C5-C6 -60°; C4-C5-C6-C7 -59°; C5-C6-C7-C8 -61°; C6-C7-C8-C9 117° | 0.00
2: C3-C4-C5-C6 73°; C4-C5-C6-C7 63°; C5-C6-C7-C8 179°; C6-C7-C8-C9 89° | 0.44
3: C3-C4-C5-C6 87°; C4-C5-C6-C7 -178°; C5-C6-C7-C8 -64°; C6-C7-C8-C9 106° | 0.61
4: C3-C4-C5-C6 89°; C4-C5-C6-C7 180°; C5-C6-C7-C8 180°; C6-C7-C8-C9 89° | 0.83
5: C3-C4-C5-C6 -87°; C4-C5-C6-C7 179°; C5-C6-C7-C8 178°; C6-C7-C8-C9 82° | 0.84

### CP(C)[C@@H]1C[C@@H]1CC#N

1: C1-P2-C4-C5 -90°; C5-C6-C7-C8 -151° | 0.00
2: C1-P2-C4-C5 -89°; C5-C6-C7-C8 82° | 1.01
3: C1-P2-C4-C5 55°; C5-C6-C7-C8 -148° | 5.26

### N=C(Cc1ccco1)OCN

1: N1-C2-C3-C4 -8°; C2-C3-C4-C5 98°; N1-C2-O9-C10 1°; C2-O9-C10-N11 -72°; O9-C10-N11-H20 65° | 0.00
2: N1-C2-C3-C4 11°; C2-C3-C4-C5 -96°; N1-C2-O9-C10 1°; C2-O9-C10-N11 -180°; O9-C10-N11-H20 61° | 1.64
3: N1-C2-C3-C4 11°; C2-C3-C4-C5 -101°; N1-C2-O9-C10 0°; C2-O9-C10-N11 -180°; O9-C10-N11-H20 60° | 1.65
4: N1-C2-C3-C4 -91°; C2-C3-C4-C5 -101°; N1-C2-O9-C10 3°; C2-O9-C10-N11 -179°; O9-C10-N11-H20 -60° | 3.13
5: N1-C2-C3-C4 -90°; C2-C3-C4-C5 15°; N1-C2-O9-C10 3°; C2-O9-C10-N11 -179°; O9-C10-N11-H20 -59° | 3.35

### C=CC[C@@H]1C[C@H]1OC(C)=O

1: C1-C2-C3-C4 124°; C2-C3-C4-C5 155°; C5-C6-O7-C8 160°; C6-O7-C8-C9 -178° | 0.00
2: C1-C2-C3-C4 2°; C2-C3-C4-C5 -82°; C5-C6-O7-C8 157°; C6-O7-C8-C9 -178° | 0.60
3: C1-C2-C3-C4 -4°; C2-C3-C4-C5 153°; C5-C6-O7-C8 -91°; C6-O7-C8-C9 179° | 0.67
4: C1-C2-C3-C4 119°; C2-C3-C4-C5 -80°; C5-C6-O7-C8 158°; C6-O7-C8-C9 -178° | 0.78
5: C1-C2-C3-C4 121°; C2-C3-C4-C5 153°; C5-C6-O7-C8 -95°; C6-O7-C8-C9 179° | 1.00

### CCO[C@@H]1C[C@@H]([C@@H](C)B(O)O)CCN1

1: C1-C2-O3-C4 170°; C2-O3-C4-C5 -176°; C5-C6-C7-C8 60°; C6-C7-B9-O10 -131°; C7-B9-O10-H28 1°; O3 on C4 axial; C7 on C6 equatorial | 0.00
2: C1-C2-O3-C4 85°; C2-O3-C4-C5 -164°; C5-C6-C7-C8 175°; C6-C7-B9-O10 -24°; C7-B9-O10-H28 6°; O3 on C4 axial; C7 on C6 equatorial | 0.55
3: C1-C2-O3-C4 113°; C2-O3-C4-C5 -72°; C5-C6-C7-C8 -77°; C6-C7-B9-O10 -113°; C7-B9-O10-H28 0°; O3 on C4 axial; C7 on C6 equatorial | 2.26
4: C1-C2-O3-C4 180°; C2-O3-C4-C5 -171°; C5-C6-C7-C8 178°; C6-C7-B9-O10 154°; C7-B9-O10-H28 -3°; O3 on C4 axial; C7 on C6 equatorial | 2.85
5: C1-C2-O3-C4 180°; C2-O3-C4-C5 -171°; C5-C6-C7-C8 -62°; C6-C7-B9-O10 165°; C7-B9-O10-H28 178°; O3 on C4 axial; C7 on C6 equatorial | 5.07